Reaction energies (computed, isolated molecules, 298.15 K, ±0.7 kcal/mol)

reaction: reaction enthalpy (kcal/mol), ΔG (kcal/mol), log10 K
CC(=O)C1CCC(CN)C1 + CO → COC(C)(O)C1CCC(CN)C1: -8.1, 5.5, -4.0
CC(=O)C1CCC(CN)C1 + ClCl → CC(=O)C1CC(Cl)C(CN)C1 + Cl: -32.1, -31.6, 23.2
CC(=O)C1CCC(CN)C1 + ClCl → NCC1CCC(C(=O)CCl)C1 + Cl: -24.7, -24.1, 17.6
CC(=O)C1CCC(CN)C1 + C#N → CC(O)(C#N)C1CCC(CN)C1: -11.3, 0.4, -0.3
CC(=O)C1CCC(CN)C1 + [H][H] → CC(O)C1CCC(CN)C1: -13.0, -3.9, 2.9
CC(=O)C1CCC(CN)C1 + C → CC1CCC(CN)C1 + CC=O: 9.7, 7.4, -5.4
CC(=O)C1CCC(CN)C1 + NO → CC(=NO)C1CCC(CN)C1 + O: -10.5, -9.1, 6.7
CC(=O)C1CCC(CN)C1 + O → CC(O)(O)C1CCC(CN)C1: -5.0, 7.1, -5.2
COc1cc(C(N)=O)[nH]n1 + O[N+](=O)[O-] → COc1n[nH]c(C(N)=O)c1[N+](=O)[O-] + O: -27.2, -24.2, 17.8
COc1cc(C(N)=O)[nH]n1 + C → COc1cc(C)[nH]n1 + NC=O: 9.2, 6.9, -5.1
COc1cc(C(N)=O)[nH]n1 + ClCl → COc1n[nH]c(C(N)=O)c1Cl + Cl: -26.5, -25.2, 18.5
COc1cc(C(N)=O)[nH]n1 + O → COc1cc(C(=O)O)[nH]n1 + N: 2.0, 3.1, -2.3
COc1cc(C(N)=O)[nH]n1 + ClCl → NC(=O)c1cc(OCCl)n[nH]1 + Cl: -29.2, -28.1, 20.6
C=Cc1csc(C(N)=O)n1 + O → CC(O)c1csc(C(N)=O)n1: -9.4, 1.9, -1.4
C=Cc1csc(C(N)=O)n1 + [H][H] → CCc1csc(C(N)=O)n1: -28.3, -20.0, 14.6
C=Cc1csc(C(N)=O)n1 + C → C=Cc1csc(C)n1 + NC=O: 9.0, 6.1, -4.5
C=Cc1csc(C(N)=O)n1 + C → C=C + Cc1csc(C(N)=O)n1: 6.7, 5.5, -4.0
C=Cc1csc(C(N)=O)n1 + Cl → NC(=O)c1nc(CCCl)cs1: -12.7, -2.1, 1.5
C=Cc1csc(C(N)=O)n1 + Cl → CC(Cl)c1csc(C(N)=O)n1: -13.6, -2.8, 2.1
C=Cc1csc(C(N)=O)n1 + C=CC=C → NC(=O)c1nc(C2CC=CCC2)cs1: -38.0, -23.3, 17.1
C=Cc1csc(C(N)=O)n1 + Br → NC(=O)c1nc(CCBr)cs1: -15.0, -4.1, 3.0
NCC1CCN(C(N)=O)C1 + ClCl → NCC1CCN(C(N)=O)C1Cl + Cl: -34.9, -33.9, 24.9
NCC1CCN(C(N)=O)C1 + O → N + NCC1CCN(C(=O)O)C1: -0.8, -0.6, 0.4
NCC1CCN(C(N)=O)C1 + ClCl → NC(=O)N1CCC(C(N)Cl)C1 + Cl: -36.0, -35.1, 25.7
NCC1CCN(C(N)=O)C1 + C → CC1CCN(C(N)=O)C1 + CN: 4.8, 2.8, -2.1
C#Cc1nccc(C(=O)OC)n1 + ClCl → C#Cc1ncc(Cl)c(C(=O)OC)n1 + Cl: -23.4, -23.1, 16.9
C#Cc1nccc(C(=O)OC)n1 + ClCl → C#Cc1nc(Cl)cc(C(=O)OC)n1 + Cl: -29.9, -29.4, 21.5
C#Cc1nccc(C(=O)OC)n1 + ClCl → C#Cc1nccc(C(=O)OCCl)n1 + Cl: -27.4, -26.6, 19.5
C#Cc1nccc(C(=O)OC)n1 + O[N+](=O)[O-] → C#Cc1ncc([N+](=O)[O-])c(C(=O)OC)n1 + O: -20.6, -19.3, 14.1
C#Cc1nccc(C(=O)OC)n1 + O → C#Cc1nccc(C(=O)O)n1 + CO: 2.4, 1.4, -1.1
C#Cc1nccc(C(=O)OC)n1 + O[N+](=O)[O-] → C#Cc1nc(C(=O)OC)cc([N+](=O)[O-])n1 + O: -24.9, -23.6, 17.3
C#Cc1nccc(C(=O)OC)n1 + C → C#C + COC(=O)c1ccnc(C)n1: 1.5, 0.8, -0.6
COC(C)=NCC#N + ClCl → COC(CCl)=NCC#N + Cl: -23.6, -22.8, 16.7
COC(C)=NCC#N + [H][H] → COC(C)NCC#N: -13.1, -4.3, 3.2
COC(C)=NCC#N + C → C#N + CCN=C(C)OC: 7.1, 6.4, -4.7
COC(C)=NCC#N + ClCl → CC(=NCC#N)OCCl + Cl: -28.4, -28.0, 20.5
COC(C)=NCC#N + O → COC(C)=NCC(N)=O: -21.9, -10.9, 8.0
C=CCCC(O)(C#N)c1ccc(F)cc1 + ClCl → C=CCCC(O)(C#N)c1ccc(F)cc1Cl + Cl: -24.2, -24.1, 17.7
C=CCCC(O)(C#N)c1ccc(F)cc1 + Br → N#CC(O)(CCCCBr)c1ccc(F)cc1: -16.1, -5.6, 4.1
C=CCCC(O)(C#N)c1ccc(F)cc1 + Br → CC(Br)CCC(O)(C#N)c1ccc(F)cc1: -18.9, -8.1, 6.0
C=CCCC(O)(C#N)c1ccc(F)cc1 + O → C=CCCC(O)(C(N)=O)c1ccc(F)cc1: -21.7, -10.5, 7.7
C=CCCC(O)(C#N)c1ccc(F)cc1 → C=CCC=C(C#N)c1ccc(F)cc1 + O: 5.2, -7.2, 5.3
C=CCCC(O)(C#N)c1ccc(F)cc1 + O[N+](=O)[O-] → C=CCCC(O)(C#N)c1ccc(F)c([N+](=O)[O-])c1 + O: -20.9, -19.3, 14.2
C=CCCC(O)(C#N)c1ccc(F)cc1 + ClCl → C=CCC(Cl)C(O)(C#N)c1ccc(F)cc1 + Cl: -28.9, -28.6, 20.9
C=CCCC(O)(C#N)c1ccc(F)cc1 + [H][H] → CCCCC(O)(C#N)c1ccc(F)cc1: -29.9, -22.1, 16.2
CN(Cc1ccccc1)C(=O)C[N+](=O)[O-] + C → CN(C)C(=O)C[N+](=O)[O-] + Cc1ccccc1: 4.9, 1.0, -0.8
CN(Cc1ccccc1)C(=O)C[N+](=O)[O-] + O[N+](=O)[O-] → CN(Cc1cccc([N+](=O)[O-])c1)C(=O)C[N+](=O)[O-] + O: -29.1, -27.7, 20.3
CN(Cc1ccccc1)C(=O)C[N+](=O)[O-] + ClCl → O=C(C[N+](=O)[O-])N(CCl)Cc1ccccc1 + Cl: -28.7, -28.2, 20.7
CN(Cc1ccccc1)C(=O)C[N+](=O)[O-] + ClCl → CN(Cc1ccccc1Cl)C(=O)C[N+](=O)[O-] + Cl: -28.4, -27.9, 20.4
CN(Cc1ccccc1)C(=O)C[N+](=O)[O-] + C → CC[N+](=O)[O-] + CN(C=O)Cc1ccccc1: 1.5, -1.6, 1.1
CN(Cc1ccccc1)C(=O)C[N+](=O)[O-] + O → CNCc1ccccc1 + O=C(O)C[N+](=O)[O-]: 9.3, 6.8, -5.0
CN(Cc1ccccc1)C(=O)C[N+](=O)[O-] + O[N+](=O)[O-] → CN(Cc1ccccc1[N+](=O)[O-])C(=O)C[N+](=O)[O-] + O: -26.5, -24.9, 18.2
CN(Cc1ccccc1)C(=O)C[N+](=O)[O-] + 3 [H][H] → CN(Cc1ccccc1)C(=O)CN + 2 O: -107.3, -105.1, 77.0
COC(=O)C(O)C(=O)Cc1ccc(N)cc1 + ClCl → COC(=O)C(O)C(=O)Cc1ccc(N)cc1Cl + Cl: -29.7, -28.7, 21.0
COC(=O)C(O)C(=O)Cc1ccc(N)cc1 + O → CO + Nc1ccc(CC(=O)C(O)C(=O)O)cc1: 4.6, 3.8, -2.8
COC(=O)C(O)C(=O)Cc1ccc(N)cc1 + O[N+](=O)[O-] → COC(=O)C(O)C(=O)Cc1ccc(N)c([N+](=O)[O-])c1 + O: -31.5, -29.9, 21.9
COC(=O)C(O)C(=O)Cc1ccc(N)cc1 + O → COC(=O)C(O)C(O)(O)Cc1ccc(N)cc1: -7.6, 4.1, -3.0
COC(=O)C(O)C(=O)Cc1ccc(N)cc1 + CN → CN=C(Cc1ccc(N)cc1)C(O)C(=O)OC + O: -1.5, -0.2, 0.1
COC(=O)C(O)C(=O)Cc1ccc(N)cc1 → COC(=O)C(=O)C(=O)Cc1ccc(N)cc1 + [H][H]: 28.3, 18.6, -13.6
COC(=O)C(O)C(=O)Cc1ccc(N)cc1 + C → COC(=O)C(O)C(C)=O + Cc1ccc(N)cc1: 4.6, 0.3, -0.2
COC(=O)C(O)C(=O)Cc1ccc(N)cc1 + ClCl → COC(=O)C(O)C(=O)Cc1ccc(N)c(Cl)c1 + Cl: -30.5, -29.6, 21.7
O=C(O)Cn1cccc1 + ClCl → O=C(O)Cn1ccc(Cl)c1 + Cl: -27.2, -26.7, 19.5
O=C(O)Cn1cccc1 + O[N+](=O)[O-] → O=C(O)Cn1ccc([N+](=O)[O-])c1 + O: -31.0, -29.4, 21.5
O=C(O)Cn1cccc1 → Cn1cccc1 + O=C=O: -8.9, -19.7, 14.5
O=C(O)Cn1cccc1 + ClCl → O=C(O)C(Cl)n1cccc1 + Cl: -25.1, -24.3, 17.8
O=C(O)Cn1cccc1 + CN → CNC(=O)Cn1cccc1 + O: -10.9, -10.2, 7.5
O=C(O)Cn1cccc1 + CO → COC(=O)Cn1cccc1 + O: -5.1, -3.9, 2.8
O=C(O)Cn1cccc1 + ClCl → O=C(O)Cn1cccc1Cl + Cl: -27.8, -27.0, 19.8
O=C(O)Cn1cccc1 + C → CC(=O)O + Cn1cccc1: 0.1, -2.6, 1.9
CC(C)c1cnc(Cl)nc1 + ClCl → CC(C)(Cl)c1cnc(Cl)nc1 + Cl: -30.1, -28.9, 21.2
CC(C)c1cnc(Cl)nc1 + C → CC + CCc1cnc(Cl)nc1: 3.8, 2.6, -1.9
CC(C)c1cnc(Cl)nc1 + O[N+](=O)[O-] → CC(C)c1cnc(Cl)nc1[N+](=O)[O-] + O: -24.4, -23.1, 17.0
CC(C)c1cnc(Cl)nc1 + ClCl → CC(CCl)c1cnc(Cl)nc1 + Cl: -27.8, -27.2, 19.9
CC(C)c1cnc(Cl)nc1 + ClCl → CC(C)c1cnc(Cl)nc1Cl + Cl: -30.3, -29.4, 21.6
COC1CCN(Cl)C(=O)C1 + ClCl → COC1CC(=O)N(Cl)C(Cl)C1 + Cl: -30.1, -29.6, 21.7
COC1CCN(Cl)C(=O)C1 + ClCl → O=C1CC(OCCl)CCN1Cl + Cl: -30.8, -30.1, 22.1